# Computed conformers (isolated molecules, atoms numbered as in the SMILES, hydrogens last, ±0.1 kcal/mol)

## O=C(O)CO/C=C\OC(F)(F)F

conformer: shape | ΔE (kcal/mol)
1: O1-C2-O3-H13 0°; O1-C2-C4-O5 4°; C2-C4-O5-C6 73°; C4-O5-C6-C7 -1°; C6-C7-O8-C9 -148° | 0.00
2: O1-C2-O3-H13 2°; O1-C2-C4-O5 -175°; C2-C4-O5-C6 75°; C4-O5-C6-C7 -5°; C6-C7-O8-C9 -145° | 0.64
3: O1-C2-O3-H13 0°; O1-C2-C4-O5 -7°; C2-C4-O5-C6 70°; C4-O5-C6-C7 156°; C6-C7-O8-C9 170° | 0.65
4: O1-C2-O3-H13 180°; O1-C2-C4-O5 170°; C2-C4-O5-C6 -87°; C4-O5-C6-C7 133°; C6-C7-O8-C9 167° | 1.40
5: O1-C2-O3-H13 0°; O1-C2-C4-O5 -178°; C2-C4-O5-C6 -77°; C4-O5-C6-C7 176°; C6-C7-O8-C9 -163° | 1.52

## O=C(O)CO/C=C/c1ccc(Cl)cc1

1: O1-C2-O3-H15 -1°; O1-C2-C4-O5 155°; C2-C4-O5-C6 -71°; C4-O5-C6-C7 1°; C6-C7-C8-C9 -154° | 0.00
2: O1-C2-O3-H15 2°; O1-C2-C4-O5 9°; C2-C4-O5-C6 76°; C4-O5-C6-C7 -2°; C6-C7-C8-C9 -23° | 0.09
3: O1-C2-O3-H15 1°; O1-C2-C4-O5 14°; C2-C4-O5-C6 72°; C4-O5-C6-C7 3°; C6-C7-C8-C9 28° | 0.17
4: O1-C2-O3-H15 180°; O1-C2-C4-O5 -180°; C2-C4-O5-C6 179°; C4-O5-C6-C7 1°; C6-C7-C8-C9 -157° | 0.38
5: O1-C2-O3-H15 0°; O1-C2-C4-O5 1°; C2-C4-O5-C6 179°; C4-O5-C6-C7 2°; C6-C7-C8-C9 22° | 0.56

## O=C(O)CO/C=C\c1ccc(Cl)cc1

1: O1-C2-O3-H15 0°; O1-C2-C4-O5 -8°; C2-C4-O5-C6 73°; C4-O5-C6-C7 179°; C6-C7-C8-C9 1° | 0.00
2: O1-C2-O3-H15 0°; O1-C2-C4-O5 8°; C2-C4-O5-C6 -74°; C4-O5-C6-C7 177°; C6-C7-C8-C9 179° | 0.01
3: O1-C2-O3-H15 0°; O1-C2-C4-O5 -1°; C2-C4-O5-C6 -179°; C4-O5-C6-C7 176°; C6-C7-C8-C9 2° | 0.58
4: O1-C2-O3-H15 0°; O1-C2-C4-O5 176°; C2-C4-O5-C6 -79°; C4-O5-C6-C7 170°; C6-C7-C8-C9 180° | 0.69

## O=C/C=C/OC[C@@H]1CO1

1: O1-C2-C3-C4 180°; C3-C4-O5-C6 0°; C4-O5-C6-C7 -179°; O5-C6-C7-C8 152° | 0.00
2: O1-C2-C3-C4 -180°; C3-C4-O5-C6 -1°; C4-O5-C6-C7 -179°; O5-C6-C7-C8 -94° | 0.25
3: O1-C2-C3-C4 179°; C3-C4-O5-C6 3°; C4-O5-C6-C7 -78°; O5-C6-C7-C8 169° | 0.66
4: O1-C2-C3-C4 180°; C3-C4-O5-C6 0°; C4-O5-C6-C7 78°; O5-C6-C7-C8 -119° | 1.30
5: O1-C2-C3-C4 -179°; C3-C4-O5-C6 -7°; C4-O5-C6-C7 92°; O5-C6-C7-C8 21° | 1.60